Distorted molecules: calculated positions (Å), displacements from the relaxed shape (Å), forces (eV/Å, ±0.009) and work on the way back, half of force times distance (eV); atoms in the order of the SMILES, hydrogens last

OC[C@@H](O)[C@H](O)Cc1ccc(Cl)cc1

{"atoms": ["O", "C", "C", "O", "C", "O", "C", "C", "C", "C", "C", "Cl", "C", "C", "H", "H", "H", "H", "H", "H", "H", "H", "H", "H", "H", "H", "H"],
 "positions": [[3.53, 1.93, -0.41], [2.86, 0.91, 0.42], [1.28, 0.85, 0.19], [0.89, 2.27, 0.28], [1.09, 0.03, -1.2], [1.82, 0.73, -1.94], [-0.44, 0.16, -1.26], [-1.28, -0.4, -0.25], [-1.54, -1.87, -0.29], [-2.31, -2.43, 0.65], [-2.92, -1.7, 1.74], [-3.77, -2.45, 2.98], [-2.63, -0.33, 1.81], [-1.95, 0.27, 0.72], [3.39, 1.76, -1.34], [3.44, -0.04, 0.34], [2.97, 1.12, 1.46], [0.94, 0.42, 1.01], [1.5, 2.8, -0.1], [1.34, -0.97, -0.78], [1.62, 0.33, -2.98], [-0.57, -0.28, -2.27], [-0.69, 1.18, -1.44], [-1.22, -2.5, -1.17], [-2.46, -3.67, 0.6], [-3.13, 0.42, 2.4], [-1.55, 1.29, 0.68]],
 "displacements": [[0.06, -0.03, -0.08], [-0.02, -0.06, -0.08], [-0.09, -0.03, -0.06], [0.08, 0.1, 0.03], [0.05, -0.08, -0.18], [0.0, 0.07, 0.14], [0.01, 0.0, 0.11], [0.03, 0.07, 0.07], [0.0, -0.02, 0.03], [0.0, 0.02, -0.02], [-0.08, -0.04, 0.06], [0.02, -0.05, 0.05], [0.0, -0.04, 0.11], [-0.09, -0.03, 0.02], [0.07, 0.08, -0.1], [0.1, -0.03, 0.0], [-0.08, -0.16, -0.06], [0.02, 0.09, -0.07], [0.0, 0.05, 0.02], [0.0, -0.03, 0.08], [0.08, 0.06, -0.07], [0.02, 0.07, 0.06], [0.03, -0.03, 0.07], [-0.09, -0.04, -0.06], [0.03, -0.16, -0.07], [-0.07, 0.11, -0.1], [0.13, -0.07, -0.04]],
 "forces": [[-0.38, -0.23, 1.53], [0.15, -0.2, -0.81], [5.42, 2.78, -3.22], [-3.74, -4.29, 1.35], [-5.07, -0.18, 10.72], [2.19, 0.09, -10.6], [0.98, 0.22, -4.49], [-1.55, -5.49, 0.07], [1.06, 2.06, -1.73], [-1.75, -4.12, 1.89], [2.19, 1.36, -1.47], [-0.63, -0.66, 0.59], [-0.97, 0.31, -1.95], [2.06, 0.74, 0.55], [-0.23, -0.47, 0.37], [-0.91, 0.25, -0.61], [0.39, 1.08, 0.33], [-2.13, -2.16, 3.35], [3.24, 2.1, -1.96], [0.51, -0.14, -1.19], [1.17, 2.02, 3.69], [-1.08, -0.28, 0.23], [0.16, 0.95, 0.17], [-0.04, 0.86, 1.16], [0.15, 3.58, 0.27], [-0.03, -0.64, 0.89], [-1.15, 0.45, 0.87]],
 "work": [[0.07], [-0.04], [0.19], [0.34], [1.08], [0.74], [0.24], [0.21], [0.05], [0.06], [0.16], [-0.02], [0.11], [0.1], [0.05], [0.05], [0.11], [0.24], [-0.03], [0.05], [0.02], [0.01], [0.01], [0.05], [0.29], [0.08], [0.11]]}

Sum of the work: 4.32 eV. Energy above the relaxed shape: 4.45 eV

CS(=O)(=O)c1ccccc1

{"atoms": ["C", "S", "O", "O", "C", "C", "C", "C", "C", "C", "H", "H", "H", "H", "H", "H", "H", "H"],
 "positions": [[-1.5, 2.13, -0.55], [-0.37, 1.75, 0.76], [0.74, 2.64, 0.64], [-1.13, 1.67, 1.97], [0.18, 0.12, 0.35], [1.3, -0.03, -0.46], [1.72, -1.31, -0.8], [0.92, -2.12, -0.26], [-0.09, -2.25, 0.48], [-0.52, -0.98, 0.83], [-0.96, 2.11, -1.5], [-1.87, 3.13, -0.34], [-2.31, 1.41, -0.54], [1.84, 0.85, -0.8], [2.59, -1.44, -1.43], [1.35, -3.41, -0.6], [-0.63, -3.12, 0.85], [-1.37, -0.83, 1.48]],
 "displacements": [[0.0, 0.0, 0.0], [0.0, 0.0, 0.0], [0.0, 0.0, 0.0], [0.0, 0.0, 0.0], [0.0, 0.0, 0.0], [0.0, 0.0, 0.0], [0.0, 0.0, 0.0], [-0.1, 0.3, 0.08], [0.0, 0.0, 0.0], [0.0, 0.0, 0.0], [0.0, 0.0, 0.0], [0.0, 0.0, 0.0], [0.0, 0.0, 0.0], [0.0, 0.0, 0.0], [0.0, 0.0, 0.0], [0.0, 0.0, 0.0], [0.0, 0.0, 0.0], [0.0, 0.0, 0.0]],
 "forces": [[0.0, 0.02, 0.0], [0.04, 0.02, 0.01], [-0.04, -0.04, 0.0], [0.01, 0.0, -0.02], [-0.05, 0.2, 0.04], [0.57, 1.47, -0.36], [2.67, 6.63, -1.72], [4.71, -14.1, -3.85], [-5.63, 2.29, 4.16], [-1.27, 0.55, 0.95], [-0.01, 0.0, 0.01], [0.0, -0.01, 0.0], [0.0, 0.01, 0.0], [-0.06, 0.19, 0.05], [-0.25, -0.5, 0.16], [-1.08, 3.24, 0.86], [0.44, -0.15, -0.33], [-0.06, 0.19, 0.04]],
 "work": [[0.0], [0.0], [0.0], [0.0], [0.0], [0.0], [0.0], [2.5], [0.0], [0.0], [0.0], [0.0], [0.0], [0.0], [0.0], [0.0], [0.0], [0.0]]}

Sum of the work: 2.50 eV. Energy above the relaxed shape: 2.90 eV

C=CO[C@@H](/C=C/N(C)C)C(F)(F)F

{"atoms": ["C", "C", "O", "C", "C", "C", "N", "C", "C", "C", "F", "F", "F", "H", "H", "H", "H", "H", "H", "H", "H", "H", "H", "H", "H"],
 "positions": [[1.98, 1.29, 1.8], [1.62, 0.26, 2.54], [0.42, -0.44, 2.55], [-0.57, -0.01, 1.63], [-0.36, -0.51, 0.25], [-0.42, 0.27, -0.84], [-0.35, -0.06, -2.14], [-0.06, -1.48, -2.47], [0.25, 0.91, -3.06], [-1.84, -0.49, 2.24], [-1.92, -1.86, 2.33], [-2.91, -0.09, 1.53], [-2.05, -0.04, 3.48], [2.97, 1.68, 1.96], [1.36, 1.66, 1.01], [2.26, -0.17, 3.32], [-0.61, 1.11, 1.65], [-0.2, -1.57, 0.17], [-0.53, 1.39, -0.62], [-0.18, -1.58, -3.53], [-0.79, -2.05, -1.94], [0.94, -1.72, -2.13], [-0.09, 1.94, -2.76], [1.35, 0.87, -2.99], [-0.11, 0.69, -4.05]],
 "displacements": [[0.01, 0.02, 0.02], [0.01, 0.01, -0.01], [-0.01, -0.01, 0.0], [0.0, -0.02, -0.01], [0.0, 0.01, -0.01], [-0.01, -0.03, -0.04], [0.01, 0.0, -0.01], [0.02, -0.04, -0.04], [0.01, 0.01, -0.02], [0.03, 0.01, -0.01], [0.0, -0.03, 0.03], [0.0, -0.01, 0.01], [-0.01, 0.0, -0.01], [0.03, -0.03, 0.02], [0.01, -0.03, 0.01], [0.0, -0.01, 0.02], [0.03, 0.01, 0.01], [0.01, 0.01, 0.0], [0.01, 0.02, 0.03], [-0.01, 0.02, -0.03], [0.01, 0.03, -0.02], [0.01, 0.02, -0.01], [0.01, 0.04, 0.02], [0.02, -0.01, 0.02], [-0.03, 0.01, 0.0]],
 "forces": [[0.27, 0.02, -0.17], [-0.95, -1.4, 0.95], [0.85, 0.66, -0.37], [0.95, 1.0, 0.14], [-0.02, -0.52, -0.38], [0.08, 2.03, 1.25], [0.16, -0.37, -0.82], [-0.03, 2.07, 0.38], [-0.5, 0.7, 1.17], [-1.88, -1.3, 0.94], [0.32, 1.23, -0.38], [0.4, -0.13, -0.16], [0.41, 0.09, -0.17], [-0.13, 0.17, -0.13], [0.0, 0.3, -0.21], [-0.1, 0.22, -0.29], [-0.17, -0.62, -0.07], [0.01, -0.23, 0.03], [0.04, -1.42, -0.61], [0.1, -0.32, -0.28], [-0.46, -0.8, 0.27], [0.26, -0.38, -0.11], [0.36, -1.1, -0.36], [-0.19, 0.04, -0.31], [0.21, 0.05, -0.31]],
 "work": [[0.0], [0.02], [0.01], [0.01], [0.0], [0.06], [0.0], [0.05], [0.01], [0.04], [0.02], [0.0], [0.0], [0.01], [0.01], [0.0], [0.01], [0.0], [0.02], [0.0], [0.02], [0.0], [0.02], [0.01], [0.0]]}

Sum of the work: 0.31 eV. Energy above the relaxed shape: 0.30 eV